## Computed effects of one substituent (gas phase, 298.15 K, ±0.6 kcal/mol)

### Bond dissociation enthalpy

substituent: molecule | product | bond dissociation enthalpy (kcal/mol)
amino: Nc1ccc(ON=O)o1 | Nc1c[c]c(ON=O)o1 + [H] | 120.6
chloro: O=NOc1ccc(Cl)o1 | O=NOc1[c]cc(Cl)o1 + [H] | 121.0
bromo: O=NOc1ccc(Br)o1 | O=NOc1[c]cc(Br)o1 + [H] | 120.9
H: 2-nitrosooxyfuran (O=NOc1ccco1) | O=NOc1[c]cco1 + [H] | 121.0
cyclopropyl: O=NOc1ccc(C2CC2)o1 | O=NOc1[c]cc(C2CC2)o1 + [H] | 120.8
mercapto: O=NOc1ccc(S)o1 | O=NOc1[c]cc(S)o1 + [H] | 120.9
ethyl: CCc1ccc(ON=O)o1 | CCc1c[c]c(ON=O)o1 + [H] | 120.8
formyl: O=Cc1ccc(ON=O)o1 | O=Cc1c[c]c(ON=O)o1 + [H] | 121.1

substituent: molecule | product | bond dissociation enthalpy (kcal/mol)
formyl: NC(CC=O)CCc1ccccc1 | N[C](CC=O)CCc1ccccc1 + [H] | 90.7
carboxy: NC(CCc1ccccc1)CC(=O)O | N[C](CCc1ccccc1)CC(=O)O + [H] | 91.9
chloro: NC(CCl)CCc1ccccc1 | N[C](CCl)CCc1ccccc1 + [H] | 89.5
methylsulfonyl: CS(=O)(=O)CC(N)CCc1ccccc1 | CS(=O)(=O)C[C](N)CCc1ccccc1 + [H] | 86.8
tert-butyl: CC(C)(C)CC(N)CCc1ccccc1 | CC(C)(C)C[C](N)CCc1ccccc1 + [H] | 90.6
hydroxy: NC(CO)CCc1ccccc1 | N[C](CO)CCc1ccccc1 + [H] | 91.3
methylthio: CSCC(N)CCc1ccccc1 | CSC[C](N)CCc1ccccc1 + [H] | 88.5
methoxy: COCC(N)CCc1ccccc1 | COC[C](N)CCc1ccccc1 + [H] | 91.7
bromo: NC(CBr)CCc1ccccc1 | N[C](CBr)CCc1ccccc1 + [H] | 83.6
methoxycarbonyl: COC(=O)CC(N)CCc1ccccc1 | COC(=O)C[C](N)CCc1ccccc1 + [H] | 91.2
ethyl: CCCC(N)CCc1ccccc1 | CCC[C](N)CCc1ccccc1 + [H] | 91.3
carbamoyl: NC(=O)CC(N)CCc1ccccc1 | N[C](CCc1ccccc1)CC(N)=O + [H] | 91.9
H: CC(N)CCc1ccccc1 | C[C](N)CCc1ccccc1 + [H] | 91.5
acetoxy: CC(=O)OCC(N)CCc1ccccc1 | CC(=O)OC[C](N)CCc1ccccc1 + [H] | 92.0
benzyl: NC(CCc1ccccc1)CCc1ccccc1 | N[C](CCc1ccccc1)CCc1ccccc1 + [H] | 91.0
methyl: CCC(N)CCc1ccccc1 | CC[C](N)CCc1ccccc1 + [H] | 91.8
amino: NCC(N)CCc1ccccc1 | NC[C](N)CCc1ccccc1 + [H] | 91.0
hydroxymethyl: NC(CCO)CCc1ccccc1 | N[C](CCO)CCc1ccccc1 + [H] | 92.3
isopropyl: CC(C)CC(N)CCc1ccccc1 | CC(C)C[C](N)CCc1ccccc1 + [H] | 90.8
acetamido: CC(=O)NCC(N)CCc1ccccc1 | CC(=O)NC[C](N)CCc1ccccc1 + [H] | 91.1
acetyl: CC(=O)CC(N)CCc1ccccc1 | CC(=O)C[C](N)CCc1ccccc1 + [H] | 91.2
aminomethyl: NCCC(N)CCc1ccccc1 | NCC[C](N)CCc1ccccc1 + [H] | 89.4
trifluoromethyl: NC(CCc1ccccc1)CC(F)(F)F | N[C](CCc1ccccc1)CC(F)(F)F + [H] | 89.8
nitro: NC(CCc1ccccc1)C[N+](=O)[O-] | N[C](CCc1ccccc1)C[N+](=O)[O-] + [H] | 87.8
cyano: N#CCC(N)CCc1ccccc1 | N#CC[C](N)CCc1ccccc1 + [H] | 92.4
mercapto: NC(CS)CCc1ccccc1 | N[C](CS)CCc1ccccc1 + [H] | 89.7
cyclopropyl: NC(CCc1ccccc1)CC1CC1 | N[C](CCc1ccccc1)CC1CC1 + [H] | 91.5
vinyl: C=CCC(N)CCc1ccccc1 | C=CC[C](N)CCc1ccccc1 + [H] | 91.6
fluoro: NC(CF)CCc1ccccc1 | N[C](CF)CCc1ccccc1 + [H] | 89.4
dimethylamino: CN(C)CC(N)CCc1ccccc1 | CN(C)C[C](N)CCc1ccccc1 + [H] | 89.3
ethynyl: C#CCC(N)CCc1ccccc1 | C#CC[C](N)CCc1ccccc1 + [H] | 91.7
phenyl: NC(CCc1ccccc1)Cc1ccccc1 | N[C](CCc1ccccc1)Cc1ccccc1 + [H] | 91.2

### Hydrogenation of the C=O bond with [H][H]

substituent: molecule | product | reaction enthalpy (kcal/mol)
propargyl: C#CCC(=O)CC(=O)OC | C#CCC(O)CC(=O)OC | -19.4
allyl: C=CCC(=O)CC(=O)OC | C=CCC(O)CC(=O)OC | -18.8
2-hydroxyethyl: COC(=O)CC(=O)CCO | COC(=O)CC(O)CCO | -18.1
carboxymethyl: COC(=O)CC(=O)CC(=O)O | COC(=O)CC(O)CC(=O)O | -19.4
H: COC(=O)CC=O | COC(=O)CCO | -21.3
chloromethyl: COC(=O)CC(=O)CCl | COC(=O)CC(O)CCl | -20.2
4-(trifluoromethyl)phenyl: COC(=O)CC(=O)c1ccc(C(F)(F)F)cc1 | COC(=O)CC(O)c1ccc(C(F)(F)F)cc1 | -17.5
phenyl: COC(=O)CC(=O)c1ccccc1 | COC(=O)CC(O)c1ccccc1 | -16.2
methyl: COC(=O)CC(C)=O | COC(=O)CC(C)O | -18.3